Bonds broken and formed, calculated (isolated molecules, 298.15 K, bond dissociation enthalpies in kJ/mol, machine-learned potential, ±2 kJ/mol)

CC(=O)CCOC(=S)CCC(=O)O + hydrogen, [H][H] -> O=C(O)CCC=S + CC(=O)CCO; broken C-O in CC(=O)CCOC(=S)CCC(=O)O 400.7, H-H in hydrogen, [H][H] 435.4; formed C-H in O=C(O)CCC=S 380.1, O-H in CC(=O)CCO 450.6; ΔH 836.1 - 830.7 = 5.4 kJ/mol

COC1CCC(=O)C(C#N)C1 + hydrogen peroxide, OO -> COC1CCC(=O)C(O)C1 + N#CO; broken C-C in COC1CCC(=O)C(C#N)C1 457.8, O-O in hydrogen peroxide, OO 209.5; formed C-O in COC1CCC(=O)C(O)C1 376.8, C-O in N#CO 491.9; ΔH 667.3 - 868.7 = -201.4 kJ/mol